Bond dissociation enthalpy by substituent (calculated, isolated molecules, 298.15 K, ±2 kJ/mol):

{"substituent": "vinyl", "molecule": "C=CCNS(=O)(=O)CCO", "product": "C=CCN[S](=O)=O + [CH2]CO", "bond_dissociation_enthalpy_kj_per_mol": 316.2}
{"substituent": "ethynyl", "molecule": "C#CCNS(=O)(=O)CCO", "product": "C#CCN[S](=O)=O + [CH2]CO", "bond_dissociation_enthalpy_kj_per_mol": 317.0}
{"substituent": "amino", "molecule": "NCNS(=O)(=O)CCO", "product": "NCN[S](=O)=O + [CH2]CO", "bond_dissociation_enthalpy_kj_per_mol": 317.0}
{"substituent": "aminomethyl", "molecule": "NCCNS(=O)(=O)CCO", "product": "NCCN[S](=O)=O + [CH2]CO", "bond_dissociation_enthalpy_kj_per_mol": 317.1}
{"substituent": "isopropyl", "molecule": "CC(C)CNS(=O)(=O)CCO", "product": "CC(C)CN[S](=O)=O + [CH2]CO", "bond_dissociation_enthalpy_kj_per_mol": 317.2}
{"substituent": "methyl", "molecule": "CCNS(=O)(=O)CCO", "product": "CCN[S](=O)=O + [CH2]CO", "bond_dissociation_enthalpy_kj_per_mol": 317.4}
{"substituent": "methylthio", "molecule": "CSCNS(=O)(=O)CCO", "product": "CSCN[S](=O)=O + [CH2]CO", "bond_dissociation_enthalpy_kj_per_mol": 317.6}
{"substituent": "tert-butyl", "molecule": "CC(C)(C)CNS(=O)(=O)CCO", "product": "CC(C)(C)CN[S](=O)=O + [CH2]CO", "bond_dissociation_enthalpy_kj_per_mol": 317.9}
{"substituent": "methoxycarbonyl", "molecule": "COC(=O)CNS(=O)(=O)CCO", "product": "COC(=O)CN[S](=O)=O + [CH2]CO", "bond_dissociation_enthalpy_kj_per_mol": 318.7}
{"substituent": "H", "molecule": "CNS(=O)(=O)CCO", "product": "CN[S](=O)=O + [CH2]CO", "bond_dissociation_enthalpy_kj_per_mol": 318.8}
{"substituent": "ethyl", "molecule": "CCCNS(=O)(=O)CCO", "product": "CCCN[S](=O)=O + [CH2]CO", "bond_dissociation_enthalpy_kj_per_mol": 319.0}
{"substituent": "acetamido", "molecule": "CC(=O)NCNS(=O)(=O)CCO", "product": "CC(=O)NCN[S](=O)=O + [CH2]CO", "bond_dissociation_enthalpy_kj_per_mol": 319.1}
{"substituent": "hydroxymethyl", "molecule": "O=S(=O)(CCO)NCCO", "product": "O=[S](=O)NCCO + [CH2]CO", "bond_dissociation_enthalpy_kj_per_mol": 319.6}
{"substituent": "cyclopropyl", "molecule": "O=S(=O)(CCO)NCC1CC1", "product": "O=[S](=O)NCC1CC1 + [CH2]CO", "bond_dissociation_enthalpy_kj_per_mol": 320.2}
{"substituent": "acetyl", "molecule": "CC(=O)CNS(=O)(=O)CCO", "product": "CC(=O)CN[S](=O)=O + [CH2]CO", "bond_dissociation_enthalpy_kj_per_mol": 320.4}
{"substituent": "benzyl", "molecule": "O=S(=O)(CCO)NCCc1ccccc1", "product": "O=[S](=O)NCCc1ccccc1 + [CH2]CO", "bond_dissociation_enthalpy_kj_per_mol": 320.7}
{"substituent": "formyl", "molecule": "O=CCNS(=O)(=O)CCO", "product": "O=CCN[S](=O)=O + [CH2]CO", "bond_dissociation_enthalpy_kj_per_mol": 321.1}
{"substituent": "acetoxy", "molecule": "CC(=O)OCNS(=O)(=O)CCO", "product": "CC(=O)OCN[S](=O)=O + [CH2]CO", "bond_dissociation_enthalpy_kj_per_mol": 321.1}
{"substituent": "methoxy", "molecule": "COCNS(=O)(=O)CCO", "product": "COCN[S](=O)=O + [CH2]CO", "bond_dissociation_enthalpy_kj_per_mol": 321.3}
{"substituent": "carboxy", "molecule": "O=C(O)CNS(=O)(=O)CCO", "product": "O=C(O)CN[S](=O)=O + [CH2]CO", "bond_dissociation_enthalpy_kj_per_mol": 321.7}
{"substituent": "chloro", "molecule": "O=S(=O)(CCO)NCCl", "product": "O=[S](=O)NCCl + [CH2]CO", "bond_dissociation_enthalpy_kj_per_mol": 322.2}
{"substituent": "nitro", "molecule": "O=[N+]([O-])CNS(=O)(=O)CCO", "product": "O=[N+]([O-])CN[S](=O)=O + [CH2]CO", "bond_dissociation_enthalpy_kj_per_mol": 323.4}
{"substituent": "trifluoromethyl", "molecule": "O=S(=O)(CCO)NCC(F)(F)F", "product": "O=[S](=O)NCC(F)(F)F + [CH2]CO", "bond_dissociation_enthalpy_kj_per_mol": 323.5}
{"substituent": "cyano", "molecule": "N#CCNS(=O)(=O)CCO", "product": "N#CCN[S](=O)=O + [CH2]CO", "bond_dissociation_enthalpy_kj_per_mol": 323.5}
{"substituent": "phenyl", "molecule": "O=S(=O)(CCO)NCc1ccccc1", "product": "O=[S](=O)NCc1ccccc1 + [CH2]CO", "bond_dissociation_enthalpy_kj_per_mol": 323.7}
{"substituent": "mercapto", "molecule": "O=S(=O)(CCO)NCS", "product": "O=[S](=O)NCS + [CH2]CO", "bond_dissociation_enthalpy_kj_per_mol": 324.2}
{"substituent": "bromo", "molecule": "O=S(=O)(CCO)NCBr", "product": "O=[S](=O)NCBr + [CH2]CO", "bond_dissociation_enthalpy_kj_per_mol": 324.4}
{"substituent": "fluoro", "molecule": "O=S(=O)(CCO)NCF", "product": "O=[S](=O)NCF + [CH2]CO", "bond_dissociation_enthalpy_kj_per_mol": 326.1}
{"substituent": "methylsulfonyl", "molecule": "CS(=O)(=O)CNS(=O)(=O)CCO", "product": "CS(=O)(=O)CN[S](=O)=O + [CH2]CO", "bond_dissociation_enthalpy_kj_per_mol": 327.3}
{"substituent": "hydroxy", "molecule": "O=S(=O)(CCO)NCO", "product": "O=[S](=O)NCO + [CH2]CO", "bond_dissociation_enthalpy_kj_per_mol": 328.5}
{"substituent": "dimethylamino", "molecule": "CN(C)CNS(=O)(=O)CCO", "product": "CN(C)CN[S](=O)=O + [CH2]CO", "bond_dissociation_enthalpy_kj_per_mol": 329.0}
{"substituent": "carbamoyl", "molecule": "NC(=O)CNS(=O)(=O)CCO", "product": "NC(=O)CN[S](=O)=O + [CH2]CO", "bond_dissociation_enthalpy_kj_per_mol": 330.4}

{"substituent": "2-hydroxyethyl", "molecule": "O=P(O)(O)OCC(O)CCO", "product": "O=[P](O)OCC(O)CCO + [OH]", "bond_dissociation_enthalpy_kj_per_mol": 519.9}
{"substituent": "phenyl", "molecule": "O=P(O)(O)OCC(O)c1ccccc1", "product": "O=[P](O)OCC(O)c1ccccc1 + [OH]", "bond_dissociation_enthalpy_kj_per_mol": 520.4}
{"substituent": "4-fluorophenyl", "molecule": "O=P(O)(O)OCC(O)c1ccc(F)cc1", "product": "O=[P](O)OCC(O)c1ccc(F)cc1 + [OH]", "bond_dissociation_enthalpy_kj_per_mol": 520.9}
{"substituent": "4-pyridyl", "molecule": "O=P(O)(O)OCC(O)c1ccncc1", "product": "O=[P](O)OCC(O)c1ccncc1 + [OH]", "bond_dissociation_enthalpy_kj_per_mol": 520.9}
{"substituent": "4-methylphenyl", "molecule": "Cc1ccc(C(O)COP(=O)(O)O)cc1", "product": "Cc1ccc(C(O)CO[P](=O)O)cc1 + [OH]", "bond_dissociation_enthalpy_kj_per_mol": 521.0}
{"substituent": "silyl", "molecule": "O=P(O)(O)OCC(O)[SiH3]", "product": "O=[P](O)OCC(O)[SiH3] + [OH]", "bond_dissociation_enthalpy_kj_per_mol": 521.7}
{"substituent": "fluoro", "molecule": "O=P(O)(O)OCC(O)F", "product": "O=[P](O)OCC(O)F + [OH]", "bond_dissociation_enthalpy_kj_per_mol": 522.0}
{"substituent": "4-chlorophenyl", "molecule": "O=P(O)(O)OCC(O)c1ccc(Cl)cc1", "product": "O=[P](O)OCC(O)c1ccc(Cl)cc1 + [OH]", "bond_dissociation_enthalpy_kj_per_mol": 522.3}
{"substituent": "benzyl", "molecule": "O=P(O)(O)OCC(O)Cc1ccccc1", "product": "O=[P](O)OCC(O)Cc1ccccc1 + [OH]", "bond_dissociation_enthalpy_kj_per_mol": 522.5}
{"substituent": "2-oxopropyl", "molecule": "CC(=O)CC(O)COP(=O)(O)O", "product": "CC(=O)CC(O)CO[P](=O)O + [OH]", "bond_dissociation_enthalpy_kj_per_mol": 522.6}
{"substituent": "trifluoromethyl", "molecule": "O=P(O)(O)OCC(O)C(F)(F)F", "product": "O=[P](O)OCC(O)C(F)(F)F + [OH]", "bond_dissociation_enthalpy_kj_per_mol": 522.8}
{"substituent": "4-cyanophenyl", "molecule": "N#Cc1ccc(C(O)COP(=O)(O)O)cc1", "product": "N#Cc1ccc(C(O)CO[P](=O)O)cc1 + [OH]", "bond_dissociation_enthalpy_kj_per_mol": 523.7}
{"substituent": "carboxymethyl", "molecule": "O=C(O)CC(O)COP(=O)(O)O", "product": "O=C(O)CC(O)CO[P](=O)O + [OH]", "bond_dissociation_enthalpy_kj_per_mol": 524.4}
{"substituent": "dimethylphosphino", "molecule": "CP(C)C(O)COP(=O)(O)O", "product": "CP(C)C(O)CO[P](=O)O + [OH]", "bond_dissociation_enthalpy_kj_per_mol": 524.8}
{"substituent": "tert-butyl", "molecule": "CC(C)(C)C(O)COP(=O)(O)O", "product": "CC(C)(C)C(O)CO[P](=O)O + [OH]", "bond_dissociation_enthalpy_kj_per_mol": 524.8}
{"substituent": "2-furyl", "molecule": "O=P(O)(O)OCC(O)c1ccco1", "product": "O=[P](O)OCC(O)c1ccco1 + [OH]", "bond_dissociation_enthalpy_kj_per_mol": 525.1}
{"substituent": "carboxy", "molecule": "O=C(O)C(O)COP(=O)(O)O", "product": "O=C(O)C(O)CO[P](=O)O + [OH]", "bond_dissociation_enthalpy_kj_per_mol": 525.2}
{"substituent": "methoxy", "molecule": "COC(O)COP(=O)(O)O", "product": "COC(O)CO[P](=O)O + [OH]", "bond_dissociation_enthalpy_kj_per_mol": 525.3}
{"substituent": "methylthio", "molecule": "CSC(O)COP(=O)(O)O", "product": "CSC(O)CO[P](=O)O + [OH]", "bond_dissociation_enthalpy_kj_per_mol": 525.3}
{"substituent": "bromo", "molecule": "O=P(O)(O)OCC(O)Br", "product": "O=[P](O)OCC(O)Br + [OH]", "bond_dissociation_enthalpy_kj_per_mol": 525.3}
{"substituent": "chloro", "molecule": "O=P(O)(O)OCC(O)Cl", "product": "O=[P](O)OCC(O)Cl + [OH]", "bond_dissociation_enthalpy_kj_per_mol": 525.5}
{"substituent": "cyano", "molecule": "N#CC(O)COP(=O)(O)O", "product": "N#CC(O)CO[P](=O)O + [OH]", "bond_dissociation_enthalpy_kj_per_mol": 525.5}
{"substituent": "acetoxy", "molecule": "CC(=O)OC(O)COP(=O)(O)O", "product": "CC(=O)OC(O)CO[P](=O)O + [OH]", "bond_dissociation_enthalpy_kj_per_mol": 525.8}
{"substituent": "propynyl", "molecule": "CC#CC(O)COP(=O)(O)O", "product": "CC#CC(O)CO[P](=O)O + [OH]", "bond_dissociation_enthalpy_kj_per_mol": 526.6}
{"substituent": "formyl", "molecule": "O=CC(O)COP(=O)(O)O", "product": "O=CC(O)CO[P](=O)O + [OH]", "bond_dissociation_enthalpy_kj_per_mol": 526.9}
{"substituent": "amino", "molecule": "NC(O)COP(=O)(O)O", "product": "NC(O)CO[P](=O)O + [OH]", "bond_dissociation_enthalpy_kj_per_mol": 526.9}
{"substituent": "trimethylsilyl", "molecule": "C[Si](C)(C)C(O)COP(=O)(O)O", "product": "C[Si](C)(C)C(O)CO[P](=O)O + [OH]", "bond_dissociation_enthalpy_kj_per_mol": 527.2}
{"substituent": "methoxymethyl", "molecule": "COCC(O)COP(=O)(O)O", "product": "COCC(O)CO[P](=O)O + [OH]", "bond_dissociation_enthalpy_kj_per_mol": 527.4}
{"substituent": "carbamoyl", "molecule": "NC(=O)C(O)COP(=O)(O)O", "product": "NC(=O)C(O)CO[P](=O)O + [OH]", "bond_dissociation_enthalpy_kj_per_mol": 527.5}
{"substituent": "phenoxy", "molecule": "O=P(O)(O)OCC(O)Oc1ccccc1", "product": "O=[P](O)OCC(O)Oc1ccccc1 + [OH]", "bond_dissociation_enthalpy_kj_per_mol": 527.7}
{"substituent": "hydroxy", "molecule": "O=P(O)(O)OCC(O)O", "product": "O=[P](O)OCC(O)O + [OH]", "bond_dissociation_enthalpy_kj_per_mol": 527.9}
{"substituent": "cyclobutyl", "molecule": "O=P(O)(O)OCC(O)C1CCC1", "product": "O=[P](O)OCC(O)C1CCC1 + [OH]", "bond_dissociation_enthalpy_kj_per_mol": 528.0}
{"substituent": "isopropyl", "molecule": "CC(C)C(O)COP(=O)(O)O", "product": "CC(C)C(O)CO[P](=O)O + [OH]", "bond_dissociation_enthalpy_kj_per_mol": 528.2}
{"substituent": "ethynyl", "molecule": "C#CC(O)COP(=O)(O)O", "product": "C#CC(O)CO[P](=O)O + [OH]", "bond_dissociation_enthalpy_kj_per_mol": 528.3}
{"substituent": "isopropenyl", "molecule": "C=C(C)C(O)COP(=O)(O)O", "product": "C=C(C)C(O)CO[P](=O)O + [OH]", "bond_dissociation_enthalpy_kj_per_mol": 528.4}
{"substituent": "4-(trifluoromethyl)phenyl", "molecule": "O=P(O)(O)OCC(O)c1ccc(C(F)(F)F)cc1", "product": "O=[P](O)OCC(O)c1ccc(C(F)(F)F)cc1 + [OH]", "bond_dissociation_enthalpy_kj_per_mol": 528.9}
{"substituent": "nitro", "molecule": "O=[N+]([O-])C(O)COP(=O)(O)O", "product": "O=[N+]([O-])C(O)CO[P](=O)O + [OH]", "bond_dissociation_enthalpy_kj_per_mol": 531.7}
{"substituent": "acetyl", "molecule": "CC(=O)C(O)COP(=O)(O)O", "product": "CC(=O)C(O)CO[P](=O)O + [OH]", "bond_dissociation_enthalpy_kj_per_mol": 532.6}
{"substituent": "ethyl", "molecule": "CCC(O)COP(=O)(O)O", "product": "CCC(O)CO[P](=O)O + [OH]", "bond_dissociation_enthalpy_kj_per_mol": 534.7}
{"substituent": "dimethylamino", "molecule": "CN(C)C(O)COP(=O)(O)O", "product": "CN(C)C(O)CO[P](=O)O + [OH]", "bond_dissociation_enthalpy_kj_per_mol": 537.4}

{"substituent": "H", "molecule": "O=[N+]([O-])c1ccccn1", "product": "O=[N+]([O-])c1[c]cccn1 + [H]", "bond_dissociation_enthalpy_kj_per_mol": 482.2}
{"substituent": "aminomethyl", "molecule": "NCc1cccc([N+](=O)[O-])n1", "product": "NCc1cc[c]c([N+](=O)[O-])n1 + [H]", "bond_dissociation_enthalpy_kj_per_mol": 483.4}
{"substituent": "isopropyl", "molecule": "CC(C)c1cccc([N+](=O)[O-])n1", "product": "CC(C)c1cc[c]c([N+](=O)[O-])n1 + [H]", "bond_dissociation_enthalpy_kj_per_mol": 483.4}
{"substituent": "ethyl", "molecule": "CCc1cccc([N+](=O)[O-])n1", "product": "CCc1cc[c]c([N+](=O)[O-])n1 + [H]", "bond_dissociation_enthalpy_kj_per_mol": 483.4}
{"substituent": "methoxycarbonyl", "molecule": "COC(=O)c1cccc([N+](=O)[O-])n1", "product": "COC(=O)c1cc[c]c([N+](=O)[O-])n1 + [H]", "bond_dissociation_enthalpy_kj_per_mol": 483.6}
{"substituent": "tert-butyl", "molecule": "CC(C)(C)c1cccc([N+](=O)[O-])n1", "product": "CC(C)(C)c1cc[c]c([N+](=O)[O-])n1 + [H]", "bond_dissociation_enthalpy_kj_per_mol": 483.6}
{"substituent": "benzyl", "molecule": "O=[N+]([O-])c1cccc(Cc2ccccc2)n1", "product": "O=[N+]([O-])c1[c]ccc(Cc2ccccc2)n1 + [H]", "bond_dissociation_enthalpy_kj_per_mol": 483.7}
{"substituent": "acetyl", "molecule": "CC(=O)c1cccc([N+](=O)[O-])n1", "product": "CC(=O)c1cc[c]c([N+](=O)[O-])n1 + [H]", "bond_dissociation_enthalpy_kj_per_mol": 484.0}
{"substituent": "ethynyl", "molecule": "C#Cc1cccc([N+](=O)[O-])n1", "product": "C#Cc1cc[c]c([N+](=O)[O-])n1 + [H]", "bond_dissociation_enthalpy_kj_per_mol": 484.1}
{"substituent": "vinyl", "molecule": "C=Cc1cccc([N+](=O)[O-])n1", "product": "C=Cc1cc[c]c([N+](=O)[O-])n1 + [H]", "bond_dissociation_enthalpy_kj_per_mol": 484.1}
{"substituent": "phenyl", "molecule": "O=[N+]([O-])c1cccc(-c2ccccc2)n1", "product": "O=[N+]([O-])c1[c]ccc(-c2ccccc2)n1 + [H]", "bond_dissociation_enthalpy_kj_per_mol": 484.3}
{"substituent": "formyl", "molecule": "O=Cc1cccc([N+](=O)[O-])n1", "product": "O=Cc1cc[c]c([N+](=O)[O-])n1 + [H]", "bond_dissociation_enthalpy_kj_per_mol": 484.3}
{"substituent": "cyclopropyl", "molecule": "O=[N+]([O-])c1cccc(C2CC2)n1", "product": "O=[N+]([O-])c1[c]ccc(C2CC2)n1 + [H]", "bond_dissociation_enthalpy_kj_per_mol": 484.5}
{"substituent": "carbamoyl", "molecule": "NC(=O)c1cccc([N+](=O)[O-])n1", "product": "NC(=O)c1cc[c]c([N+](=O)[O-])n1 + [H]", "bond_dissociation_enthalpy_kj_per_mol": 485.2}
{"substituent": "trifluoromethyl", "molecule": "O=[N+]([O-])c1cccc(C(F)(F)F)n1", "product": "O=[N+]([O-])c1[c]ccc(C(F)(F)F)n1 + [H]", "bond_dissociation_enthalpy_kj_per_mol": 485.3}
{"substituent": "cyano", "molecule": "N#Cc1cccc([N+](=O)[O-])n1", "product": "N#Cc1cc[c]c([N+](=O)[O-])n1 + [H]", "bond_dissociation_enthalpy_kj_per_mol": 485.5}
{"substituent": "methylsulfonyl", "molecule": "CS(=O)(=O)c1cccc([N+](=O)[O-])n1", "product": "CS(=O)(=O)c1cc[c]c([N+](=O)[O-])n1 + [H]", "bond_dissociation_enthalpy_kj_per_mol": 485.9}
{"substituent": "methylthio", "molecule": "CSc1cccc([N+](=O)[O-])n1", "product": "CSc1cc[c]c([N+](=O)[O-])n1 + [H]", "bond_dissociation_enthalpy_kj_per_mol": 485.9}
{"substituent": "hydroxymethyl", "molecule": "O=[N+]([O-])c1cccc(CO)n1", "product": "O=[N+]([O-])c1[c]ccc(CO)n1 + [H]", "bond_dissociation_enthalpy_kj_per_mol": 486.1}
{"substituent": "bromo", "molecule": "O=[N+]([O-])c1cccc(Br)n1", "product": "O=[N+]([O-])c1[c]ccc(Br)n1 + [H]", "bond_dissociation_enthalpy_kj_per_mol": 486.1}
{"substituent": "mercapto", "molecule": "O=[N+]([O-])c1cccc(S)n1", "product": "O=[N+]([O-])c1[c]ccc(S)n1 + [H]", "bond_dissociation_enthalpy_kj_per_mol": 486.2}
{"substituent": "chloro", "molecule": "O=[N+]([O-])c1cccc(Cl)n1", "product": "O=[N+]([O-])c1[c]ccc(Cl)n1 + [H]", "bond_dissociation_enthalpy_kj_per_mol": 486.6}
{"substituent": "acetoxy", "molecule": "CC(=O)Oc1cccc([N+](=O)[O-])n1", "product": "CC(=O)Oc1cc[c]c([N+](=O)[O-])n1 + [H]", "bond_dissociation_enthalpy_kj_per_mol": 486.6}
{"substituent": "carboxy", "molecule": "O=C(O)c1cccc([N+](=O)[O-])n1", "product": "O=C(O)c1cc[c]c([N+](=O)[O-])n1 + [H]", "bond_dissociation_enthalpy_kj_per_mol": 486.8}
{"substituent": "acetamido", "molecule": "CC(=O)Nc1cccc([N+](=O)[O-])n1", "product": "CC(=O)Nc1cc[c]c([N+](=O)[O-])n1 + [H]", "bond_dissociation_enthalpy_kj_per_mol": 487.1}
{"substituent": "nitro", "molecule": "O=[N+]([O-])c1cccc([N+](=O)[O-])n1", "product": "O=[N+]([O-])c1[c]ccc([N+](=O)[O-])n1 + [H]", "bond_dissociation_enthalpy_kj_per_mol": 487.2}
{"substituent": "amino", "molecule": "Nc1cccc([N+](=O)[O-])n1", "product": "Nc1cc[c]c([N+](=O)[O-])n1 + [H]", "bond_dissociation_enthalpy_kj_per_mol": 487.6}
{"substituent": "dimethylamino", "molecule": "CN(C)c1cccc([N+](=O)[O-])n1", "product": "CN(C)c1cc[c]c([N+](=O)[O-])n1 + [H]", "bond_dissociation_enthalpy_kj_per_mol": 487.7}
{"substituent": "methoxy", "molecule": "COc1cccc([N+](=O)[O-])n1", "product": "COc1cc[c]c([N+](=O)[O-])n1 + [H]", "bond_dissociation_enthalpy_kj_per_mol": 487.9}
{"substituent": "fluoro", "molecule": "O=[N+]([O-])c1cccc(F)n1", "product": "O=[N+]([O-])c1[c]ccc(F)n1 + [H]", "bond_dissociation_enthalpy_kj_per_mol": 488.6}
{"substituent": "hydroxy", "molecule": "O=[N+]([O-])c1cccc(O)n1", "product": "O=[N+]([O-])c1[c]ccc(O)n1 + [H]", "bond_dissociation_enthalpy_kj_per_mol": 488.7}